Distorted molecules: computed positions (Å), relaxed positions (Å), forces (eV/Å, ±0.009) and work on the way back, half of force times distance (eV); atoms in the order of the SMILES, hydrogens last

CC(=O)Nc1ccc(C(F)(F)F)[nH]1:

atom x y z x0 y0 z0 Fx Fy Fz work
C1 1.963 2.373 2.005 1.992 2.355 2.008 2.708 -0.779 -0.033 0.046
C2 1.223 1.627 0.947 1.186 1.632 0.963 -0.956 -0.179 0.483 0.021
O3 0.864 2.180 -0.071 0.857 2.166 -0.086 0.027 0.069 -0.723 0.005
N4 0.832 0.341 1.268 0.832 0.353 1.276 1.588 0.663 2.115 0.012
C5 0.073 -0.488 0.495 0.064 -0.492 0.474 -0.909 -1.174 -1.422 0.021
C6 -0.311 -1.820 0.717 -0.331 -1.789 0.712 -0.459 2.254 -1.832 0.044
C7 -1.099 -2.173 -0.431 -1.093 -2.187 -0.418 0.567 -1.144 1.337 0.018
C8 -1.111 -1.144 -1.280 -1.126 -1.124 -1.281 0.696 2.394 -0.601 0.019
C9 -1.732 -0.980 -2.603 -1.776 -0.985 -2.601 -1.103 -0.260 0.359 0.025
F10 -2.343 -2.089 -2.955 -2.379 -2.120 -2.953 -0.275 -1.412 -0.295 0.027
F11 -0.901 -0.669 -3.576 -0.899 -0.672 -3.570 0.783 0.479 -0.401 -0.001
F12 -2.707 -0.059 -2.603 -2.702 -0.012 -2.616 0.084 0.843 0.117 0.019
N13 -0.402 -0.067 -0.739 -0.416 -0.088 -0.730 -0.106 -1.813 1.172 0.025
H14 1.364 3.105 2.474 1.360 3.116 2.463 -0.892 0.688 0.383 0.003
H15 2.837 2.919 1.543 2.820 2.857 1.516 -1.011 -0.628 0.360 0.023
H16 2.387 1.701 2.784 2.372 1.697 2.786 -0.334 0.452 -0.444 0.001
H17 1.165 -0.010 2.192 1.135 -0.026 2.153 -0.607 0.340 -1.488 0.035
H18 -0.100 -2.371 1.573 -0.101 -2.375 1.583 0.247 -0.873 1.108 0.007
H19 -1.564 -3.118 -0.606 -1.563 -3.140 -0.581 -0.136 -0.258 -0.048 0.002
H20 -0.245 0.853 -1.098 -0.233 0.834 -1.098 0.089 0.339 -0.148 -0.003

Sum of the work: 0.352 eV. Energy above the relaxed shape: 0.352 eV

SC1C=CC=CC=C1:

atom x y z x0 y0 z0 Fx Fy Fz work
S1 -2.383 -0.223 0.668 -2.393 -0.240 0.657 -0.219 0.185 -0.215 0.001
C2 -0.667 -0.568 1.208 -0.666 -0.590 1.176 -0.182 -0.889 -0.937 0.025
C3 0.094 0.674 1.440 0.126 0.657 1.412 1.192 0.617 -1.284 0.032
C4 0.640 1.471 0.465 0.607 1.471 0.453 -0.868 -0.435 1.584 0.005
C5 0.568 1.259 -0.918 0.564 1.255 -0.972 0.360 -1.401 -4.565 0.125
C6 0.541 0.041 -1.665 0.512 0.056 -1.604 -0.617 1.356 5.842 0.197
C7 0.485 -1.236 -0.954 0.487 -1.243 -0.977 0.753 -0.907 -2.331 0.031
C8 0.005 -1.546 0.254 0.028 -1.543 0.252 0.162 -0.269 1.040 0.000
H9 -2.059 0.383 -0.497 -2.062 0.354 -0.497 0.007 -0.167 0.303 0.002
H10 -0.819 -1.118 2.123 -0.817 -1.088 2.132 -0.069 0.110 0.440 0.004
H11 0.284 0.972 2.440 0.273 0.944 2.446 -0.053 0.155 0.868 0.001
H12 1.072 2.414 0.776 1.070 2.395 0.776 0.048 -0.076 0.089 0.001
H13 0.694 2.123 -1.615 0.683 2.135 -1.592 -0.072 -0.433 0.994 0.009
H14 0.576 0.021 -2.685 0.594 0.062 -2.685 0.208 0.222 -2.409 0.006
H15 0.871 -2.095 -1.583 0.875 -2.061 -1.572 -0.448 0.903 0.892 0.019
H16 0.122 -2.597 0.611 0.116 -2.566 0.595 -0.199 1.029 -0.313 0.019

Sum of the work: 0.477 eV. Energy above the relaxed shape: 0.482 eV

CC(C)(C)[C@@H]1C[C@@H]1/C=C/F:

atom x y z x0 y0 z0 Fx Fy Fz work
C1 -0.373 -0.540 -1.679 -0.408 -0.555 -1.635 -4.031 -4.002 -0.211 0.096
C2 -0.032 -1.153 -0.369 0.036 -1.069 -0.267 4.074 3.841 3.681 0.488
C3 -0.502 -2.432 0.127 -0.539 -2.476 -0.082 -4.024 -3.003 -6.668 0.837
C4 1.539 -1.323 -0.298 1.563 -1.136 -0.226 -6.750 17.023 14.470 2.032
C5 -0.439 -0.020 0.903 -0.439 -0.236 0.915 5.028 -12.452 1.099 1.351
C6 -1.512 0.788 1.000 -1.666 0.625 0.938 -11.434 -0.889 -1.005 0.984
C7 -0.198 1.272 1.172 -0.305 1.263 1.103 0.385 5.826 2.107 -0.120
C8 0.123 2.231 0.228 0.202 2.195 0.079 -12.516 -10.642 -8.850 0.356
C9 0.982 2.923 0.437 1.132 3.099 0.352 17.274 16.536 2.298 2.653
F10 1.645 3.942 -0.630 1.564 3.967 -0.582 -1.969 -2.580 2.300 0.103
H11 -0.120 -1.277 -2.483 -0.111 -1.276 -2.398 -0.791 0.417 0.415 0.014
H12 -0.056 0.341 -2.037 0.057 0.395 -1.890 2.458 3.199 -0.221 0.209
H13 -1.482 -0.274 -1.623 -1.491 -0.444 -1.691 0.836 -1.125 -0.636 0.113
H14 -0.127 -2.744 1.072 -0.224 -2.903 0.871 -0.031 -0.401 0.385 -0.005
H15 -0.218 -3.258 -0.966 -0.200 -3.137 -0.879 -0.211 1.800 3.521 0.260
H16 -1.651 -2.492 -0.152 -1.630 -2.451 -0.097 1.785 -0.136 1.764 0.064
H17 1.879 0.003 -0.487 1.995 -0.143 -0.355 -0.232 -4.173 0.230 0.306
H18 1.919 -1.856 -0.819 1.943 -1.783 -1.017 8.070 -11.559 -11.977 0.861
H19 2.021 -1.495 0.848 1.905 -1.534 0.731 -1.705 0.300 -2.946 0.265
H20 -0.201 -0.571 1.943 -0.264 -0.763 1.846 -0.504 0.450 -2.482 0.093
H21 -2.144 0.696 -0.029 -2.158 0.816 -0.005 1.760 1.559 2.029 0.106
H22 -2.355 0.591 1.776 -2.327 0.579 1.790 1.987 0.662 -0.868 0.018
H23 0.033 1.665 2.136 -0.042 1.550 2.113 0.372 -0.576 0.887 0.009
H24 -0.232 2.090 -0.826 -0.214 2.178 -0.919 0.107 0.321 1.131 -0.038
H25 1.478 3.241 1.353 1.622 3.239 1.305 0.064 -0.399 -0.455 0.016

Sum of the work: 11.073 eV. Energy above the relaxed shape: 10.869 eV

CP(C)[C@@H]1C(=O)NC(=O)[C@@H]1c1ccco1:

atom x y z x0 y0 z0 Fx Fy Fz work
C1 2.689 0.020 1.791 2.645 0.028 1.721 0.024 0.331 -2.669 0.094
P2 1.430 -0.147 0.349 1.473 -0.220 0.333 2.254 -0.890 0.421 0.078
C3 0.710 -1.705 0.881 0.687 -1.790 0.878 3.543 -2.263 0.283 0.055
C4 0.136 1.029 0.814 0.153 1.028 0.811 3.501 1.639 -0.360 0.029
C5 -0.400 0.570 2.141 -0.481 0.698 2.139 -0.208 3.593 -3.753 0.242
O6 0.051 0.732 3.211 -0.004 0.786 3.245 0.416 -0.778 2.390 0.008
N7 -1.698 0.303 1.764 -1.748 0.199 1.874 -0.384 -3.660 18.449 1.215
C8 -2.044 0.228 0.656 -2.129 0.267 0.549 -5.522 -0.274 -17.865 1.185
O9 -3.057 -0.227 0.103 -3.148 -0.186 0.096 0.268 -0.280 1.732 -0.024
C10 -1.054 0.937 -0.371 -1.040 1.050 -0.175 -2.938 10.386 21.045 2.629
C11 -0.797 0.576 -1.462 -0.776 0.557 -1.549 5.676 -6.631 -21.085 1.040
C12 -1.007 -0.503 -2.355 -1.143 -0.543 -2.251 -8.055 -3.286 14.577 1.371
C13 -0.575 -0.508 -3.500 -0.490 -0.437 -3.522 6.487 7.117 -4.440 0.577
C14 0.181 0.707 -3.469 0.212 0.720 -3.490 1.383 0.574 -2.578 0.052
O15 0.112 1.419 -2.374 0.044 1.348 -2.295 -1.895 -1.336 2.020 0.192
H16 3.159 0.979 1.554 3.126 1.000 1.619 0.120 -0.014 0.553 0.016
H17 2.269 -0.022 2.754 2.167 -0.035 2.697 -0.566 0.102 1.130 -0.004
H18 3.452 -0.753 1.663 3.419 -0.736 1.640 -0.214 0.037 -0.073 0.005
H19 0.435 -1.839 1.889 0.404 -1.786 1.931 -0.284 0.317 1.499 0.044
H20 1.442 -2.611 0.705 1.412 -2.589 0.717 -0.953 1.902 0.163 0.036
H21 -0.081 -1.973 0.319 -0.183 -2.009 0.261 -2.907 -0.729 -2.095 0.222
H22 0.876 1.999 0.919 0.666 1.988 0.872 -2.410 -1.856 -0.211 0.268
H23 -2.387 -0.284 2.603 -2.338 -0.193 2.591 2.417 2.384 -3.241 0.187
H24 -1.342 2.239 -0.387 -1.415 2.076 -0.241 0.186 -3.313 0.224 0.280
H25 -1.703 -1.346 -1.837 -1.813 -1.313 -1.913 1.555 1.882 -1.510 0.003
H26 -0.622 -1.032 -4.292 -0.543 -1.127 -4.345 -0.517 -4.018 -5.013 0.303
H27 0.879 1.210 -4.189 0.845 1.220 -4.198 -0.977 -0.939 0.408 0.010

Sum of the work: 10.114 eV. Energy above the relaxed shape: 9.498 eV

COc1ccc(/C(CC(F)(F)F)=N\O)cc1:

atom x y z x0 y0 z0 Fx Fy Fz work
C1 -2.733 3.403 -0.707 -2.733 3.403 -0.707 0.012 -0.035 -0.012 0.000
O2 -2.920 2.068 -0.275 -2.920 2.068 -0.275 -0.001 0.013 -0.003 0.000
C3 -1.838 1.251 -0.309 -1.838 1.251 -0.309 -0.032 -0.014 0.017 0.000
C4 -0.577 1.633 -0.756 -0.577 1.633 -0.756 0.019 0.030 -0.006 0.000
C5 0.464 0.710 -0.753 0.464 0.710 -0.753 -0.009 -0.027 0.011 0.000
C6 0.273 -0.590 -0.295 0.273 -0.590 -0.295 -0.001 0.025 -0.017 0.000
C7 1.382 -1.564 -0.239 1.382 -1.564 -0.239 -0.024 -0.044 0.108 0.000
C8 1.572 -2.415 0.989 1.572 -2.415 0.989 -0.679 -0.378 0.021 0.000
C9 2.053 -1.634 2.188 2.053 -1.634 2.188 -7.062 -4.241 1.017 0.000
F10 3.056 -1.064 1.965 3.193 -0.986 1.935 9.203 5.208 -2.143 0.866
F11 1.164 -0.728 2.604 1.164 -0.728 2.604 -1.116 0.281 0.404 0.000
F12 2.285 -2.461 3.217 2.285 -2.461 3.217 -0.388 -0.813 0.765 0.000
N13 2.250 -1.802 -1.154 2.250 -1.802 -1.154 0.047 0.011 -0.015 0.000
O14 2.056 -1.031 -2.302 2.056 -1.031 -2.302 0.005 0.015 -0.038 0.000
C15 -1.000 -0.952 0.163 -1.000 -0.952 0.163 0.000 -0.042 0.012 0.000
C16 -2.047 -0.051 0.148 -2.047 -0.051 0.148 -0.007 0.017 -0.013 0.000
H17 -2.422 3.438 -1.752 -2.422 3.438 -1.752 -0.003 0.006 0.000 0.000
H18 -3.696 3.889 -0.599 -3.696 3.889 -0.599 -0.015 0.006 0.003 0.000
H19 -1.994 3.915 -0.089 -1.994 3.915 -0.089 0.009 0.012 0.007 0.000
H20 -0.388 2.636 -1.106 -0.388 2.636 -1.106 -0.003 -0.006 0.001 0.000
H21 1.438 1.014 -1.105 1.438 1.014 -1.105 0.013 0.004 -0.009 0.000
H22 0.644 -2.905 1.282 0.644 -2.905 1.282 0.001 -0.049 -0.111 0.000
H23 2.318 -3.176 0.779 2.318 -3.176 0.779 0.024 -0.007 0.002 0.000
H24 2.737 -1.374 -2.886 2.737 -1.374 -2.886 -0.008 0.001 0.007 0.000
H25 -1.182 -1.954 0.527 -1.182 -1.954 0.527 0.008 0.018 -0.003 0.000
H26 -3.032 -0.331 0.491 -3.032 -0.331 0.491 0.008 0.006 -0.003 0.000

Sum of the work: 0.866 eV. Energy above the relaxed shape: 0.728 eV